# Tautomeric equilibria (calculated, isolated molecules, 298.15 K, ±0.02 eV)

tautomer A: tautomer B; ΔH (A to B) (eV); ΔG (A to B) (eV)
N=C(O)CC(O)Cc1ccccc1: NC(=O)CC(O)Cc1ccccc1; -0.592; -0.606
NC(O)=CC(O)Cc1ccccc1: NC(=O)CC(O)Cc1ccccc1; -0.991; -1.010
C=C(O)OC(C)(N)O: CC(=O)OC(C)(N)O; -1.124; -1.154
CC(C)(C)C1CN=C(O)C1: CC(C)(C)C1CNC(=O)C1; -0.496; -0.505
CC(C)(C)C1C=C(O)NC1: CC(C)(C)C1CNC(=O)C1; -1.122; -1.138